**Bond strengths, computed (isolated molecules, 298.15 K, ±0.02 eV)**

**CSc1cc(NC(C)=O)[nH]n1**

| bond | radicals formed | bond dissociation enthalpy (eV) |
| --- | --- | --- |
| C-S | [CH3] (methyl radical) + CC(=O)Nc1cc([S])n[nH]1 | 2.957 |
| C-S | C[S] + CC(=O)Nc1c[c]n[nH]1 | 3.971 |
| C-N | CSc1c[c][nH]n1 + CC([NH])=O | 5.131 |
| C-N | CSc1cc([NH])[nH]n1 + C[C]=O (acetyl radical) | 3.488 |
| C-C | CSc1cc(N[C]=O)[nH]n1 + [CH3] (methyl radical) | 3.947 |
| C-H | [CH2]Sc1cc(NC(C)=O)[nH]n1 + [H] (hydrogen atom) | 4.116 |
| C-H | CSc1[c]c(NC(C)=O)[nH]n1 + [H] (hydrogen atom) | 5.260 |
| N-H | CSc1cc([N]C(C)=O)[nH]n1 + [H] (hydrogen atom) | 3.952 |
| C-H | [CH2]C(=O)Nc1cc(SC)n[nH]1 + [H] (hydrogen atom) | 4.240 |
| N-H | CSC1=N[N]C(NC(C)=O)=C1 + [H] (hydrogen atom) | 3.973 |

**CSc1cc(OC(C)=O)[nH]n1**

| bond | radicals formed | bond dissociation enthalpy (eV) |
| --- | --- | --- |
| C-S | [CH3] (methyl radical) + CC(=O)Oc1cc([S])n[nH]1 | 2.978 |
| C-S | C[S] + CC(=O)Oc1c[c]n[nH]1 | 3.965 |
| C-O | CSc1c[c][nH]n1 + CC([O])=O | 4.574 |
| C-O | CSc1cc([O])[nH]n1 + C[C]=O (acetyl radical) | 2.874 |
| C-C | CSc1cc(O[C]=O)[nH]n1 + [CH3] (methyl radical) | 4.182 |
| C-H | [CH2]Sc1cc(OC(C)=O)[nH]n1 + [H] (hydrogen atom) | 4.118 |
| C-H | CSc1[c]c(OC(C)=O)[nH]n1 + [H] (hydrogen atom) | 5.294 |
| C-H | [CH2]C(=O)Oc1cc(SC)n[nH]1 + [H] (hydrogen atom) | 4.254 |
| N-H | CSC1=N[N]C(OC(C)=O)=C1 + [H] (hydrogen atom) | 4.062 |

**CSc1cc(S(C)(=O)=O)n[nH]1**

| bond | radicals formed | bond dissociation enthalpy (eV) |
| --- | --- | --- |
| C-S | [CH3] (methyl radical) + CS(=O)(=O)c1cc([S])[nH]n1 | 2.805 |
| C-S | C[S] + CS(=O)(=O)c1c[c][nH]n1 | 4.051 |
| C-S | CSc1c[c]n[nH]1 + C[S](=O)=O | 3.651 |
| C-S | CSc1cc([S](=O)=O)n[nH]1 + [CH3] (methyl radical) | 3.174 |
| C-H | [CH2]Sc1cc(S(C)(=O)=O)n[nH]1 + [H] (hydrogen atom) | 4.154 |
| C-H | CSc1[c]c(S(C)(=O)=O)n[nH]1 + [H] (hydrogen atom) | 5.339 |
| C-H | [CH2]S(=O)(=O)c1cc(SC)[nH]n1 + [H] (hydrogen atom) | 4.547 |
| N-H | CSC1=CC(S(C)(=O)=O)=N[N]1 + [H] (hydrogen atom) | 4.171 |

**CSc1cc(S)n[nH]1**

| bond | radicals formed | bond dissociation enthalpy (eV) |
| --- | --- | --- |
| C-S | [CH3] (methyl radical) + [S]c1cc(S)n[nH]1 | 2.702 |
| C-S | C[S] + Sc1c[c][nH]n1 | 3.995 |
| C-S | CSc1c[c]n[nH]1 + [SH] (sulfanyl radical) | 3.944 |
| C-H | [CH2]Sc1cc(S)n[nH]1 + [H] (hydrogen atom) | 4.111 |
| C-H | CSc1[c]c(S)n[nH]1 + [H] (hydrogen atom) | 5.255 |
| S-H | CSc1cc([S])n[nH]1 + [H] (hydrogen atom) | 3.474 |
| N-H | CSC1=CC(S)=N[N]1 + [H] (hydrogen atom) | 3.982 |

**CSc1cc([N+](=O)[O-])n[nH]1**

| bond | radicals formed | bond dissociation enthalpy (eV) |
| --- | --- | --- |
| C-S | [CH3] (methyl radical) + O=[N+]([O-])c1cc([S])[nH]n1 | 2.811 |
| C-S | C[S] + O=[N+]([O-])c1c[c][nH]n1 | 4.030 |
| C-H | [CH2]Sc1cc([N+](=O)[O-])n[nH]1 + [H] (hydrogen atom) | 4.147 |
| C-H | CSc1[c]c([N+](=O)[O-])n[nH]1 + [H] (hydrogen atom) | 5.330 |
| N-H | CSC1=CC([N+](=O)[O-])=N[N]1 + [H] (hydrogen atom) | 4.289 |
| C-N | CSc1c[c]n[nH]1 + O=[N+][O-] | 3.163 |

**Cc1cc(-c2ccccc2)n[nH]1**

| bond | radicals formed | bond dissociation enthalpy (eV) |
| --- | --- | --- |
| C-C | [CH3] (methyl radical) + [c]1cc(-c2ccccc2)n[nH]1 | 4.828 |
| C-C | Cc1c[c]n[nH]1 + [c]1ccccc1 (phenyl radical) | 5.372 |
| C-H | [CH2]c1cc(-c2ccccc2)n[nH]1 + [H] (hydrogen atom) | 3.889 |
| C-H | Cc1[c]c(-c2ccccc2)n[nH]1 + [H] (hydrogen atom) | 5.199 |
| C-H | Cc1cc(-c2[c]cccc2)n[nH]1 + [H] (hydrogen atom) | 4.868 |
| C-H | Cc1cc(-c2c[c]ccc2)n[nH]1 + [H] (hydrogen atom) | 4.876 |
| C-H | Cc1cc(-c2cc[c]cc2)n[nH]1 + [H] (hydrogen atom) | 4.893 |
| N-H | CC1=CC(c2ccccc2)=N[N]1 + [H] (hydrogen atom) | 4.283 |

**Cc1cc(Br)n[nH]1**

| bond | radicals formed | bond dissociation enthalpy (eV) |
| --- | --- | --- |
| C-C | [CH3] (methyl radical) + Brc1c[c][nH]n1 | 4.838 |
| C-Br | Cc1c[c]n[nH]1 + [Br] (bromine atom) | 3.676 |
| C-H | [CH2]c1cc(Br)n[nH]1 + [H] (hydrogen atom) | 3.910 |
| C-H | Cc1[c]c(Br)n[nH]1 + [H] (hydrogen atom) | 5.282 |
| N-H | CC1=CC(Br)=N[N]1 + [H] (hydrogen atom) | 4.449 |

**Cc1cc(C(C)(C)C)n[nH]1**

| bond | radicals formed | bond dissociation enthalpy (eV) |
| --- | --- | --- |
| C-C | [CH3] (methyl radical) + CC(C)(C)c1c[c][nH]n1 | 4.798 |
| C-C | Cc1c[c]n[nH]1 + C[C](C)C (tert-butyl radical) | 4.561 |
| C-C | C[C](C)c1cc(C)[nH]n1 + [CH3] (methyl radical) | 3.346 |
| C-H | [CH2]c1cc(C(C)(C)C)n[nH]1 + [H] (hydrogen atom) | 3.870 |
| C-H | Cc1[c]c(C(C)(C)C)n[nH]1 + [H] (hydrogen atom) | 5.196 |
| C-H | [CH2]C(C)(C)c1cc(C)[nH]n1 + [H] (hydrogen atom) | 4.439 |
| N-H | CC1=CC(C(C)(C)C)=N[N]1 + [H] (hydrogen atom) | 4.409 |